# Heats of reaction, calculated (isolated molecules, 298.15 K, machine-learned potential, ±3 kJ/mol)

| reaction | type | reaction enthalpy (kJ/mol) | ΔG (kJ/mol) |
| --- | --- | --- | --- |
| C#CCNCCO → C#CCNC=C + water (O) | loss of water | 23 | -24 |
| C#CCNCCO + chlorine (ClCl) → C#CCNC(Cl)CO + hydrogen chloride (Cl) | chlorination of a saturated carbon | -149 | -146 |
| C#CCNCCO + hydrogen ([H][H]) → C=CCNCCO | hydrogenation of the C#C bond to C=C | -171 | -135 |
| C#CCNCCO → C#CCNCC=O + hydrogen ([H][H]) | loss of hydrogen from the alcohol | 79 | 42 |
| C#CCNCCO + chlorine (ClCl) → C#CCNCC(O)Cl + hydrogen chloride (Cl) | chlorination of a saturated carbon | -144 | -139 |
| C#CCNCCO + methane (C) → C#CCNCC + methanol (CO) | exchange of groups with methane | 31 | 21 |
| C#CCNCCO + methane (C) → propyne (C#CC) + CNCCO | exchange of groups with methane | 10 | 6 |
| NC(=O)C(N)C(=O)OCCO + chlorine (ClCl) → NC(=O)C(N)(Cl)C(=O)OCCO + hydrogen chloride (Cl) | chlorination of a saturated carbon | -102 | -99 |
| NC(=O)C(N)C(=O)OCCO → NC(=O)C(N)C(=O)OCC=O + hydrogen ([H][H]) | loss of hydrogen from the alcohol | 97 | 58 |
| NC(=O)C(N)C(=O)OCCO + chlorine (ClCl) → NC(=O)C(N)C(=O)OC(Cl)CO + hydrogen chloride (Cl) | chlorination of a saturated carbon | -109 | -110 |
| NC(=O)C(N)C(=O)OCCO + methane (C) → CCOC(=O)C(N)C(N)=O + methanol (CO) | exchange of groups with methane | 40 | 26 |
| NC(=O)C(N)C(=O)OCCO → C=COC(=O)C(N)C(N)=O + water (O) | loss of water | 61 | 8 |
| NC(=O)C(N)C(=O)OCCO + water (O) → ammonia (N) + NC(C(=O)O)C(=O)OCCO | hydrolysis of the C(=O)-N bond | 19 | 20 |
| NC(=O)C(N)C(=O)OCCO + methane (C) → ethanol (CCO) + COC(=O)C(N)C(N)=O | exchange of groups with methane | 40 | 25 |
| NC(=O)C(N)C(=O)OCCO + water (O) → NC(=O)C(N)C(=O)O + ethylene glycol (OCCO) | hydrolysis of the C(=O)-O bond | 16 | 9 |
| C#CCC(CN)c1ccc(F)cc1 + hydrogen ([H][H]) → C=CCC(CN)c1ccc(F)cc1 | hydrogenation of the C#C bond to C=C | -166 | -129 |
| C#CCC(CN)c1ccc(F)cc1 + methane (C) → ethylacetylene (C#CCC) + NCCc1ccc(F)cc1 | exchange of groups with methane | 16 | 6 |
| C#CCC(CN)c1ccc(F)cc1 + chlorine (ClCl) → C#CCC(CN)c1ccc(F)c(Cl)c1 + hydrogen chloride (Cl) | chlorination of the aromatic ring | -112 | -110 |
| C#CCC(CN)c1ccc(F)cc1 + nitric acid (O[N+](=O)[O-]) → C#CCC(CN)c1ccc(F)cc1[N+](=O)[O-] + water (O) | nitration of the aromatic ring with nitric acid | -110 | -102 |
| C#CCC(CN)c1ccc(F)cc1 + chlorine (ClCl) → C#CC(Cl)C(CN)c1ccc(F)cc1 + hydrogen chloride (Cl) | chlorination of a saturated carbon | -111 | -107 |
| C#CCC(CN)c1ccc(F)cc1 + chlorine (ClCl) → C#CCC(c1ccc(F)cc1)C(N)Cl + hydrogen chloride (Cl) | chlorination of a saturated carbon | -149 | -145 |
| C#CCC(CN)c1ccc(F)cc1 + chlorine (ClCl) → C#CCC(CN)c1ccc(F)cc1Cl + hydrogen chloride (Cl) | chlorination of the aromatic ring | -119 | -115 |
| C#CCC(CN)c1ccc(F)cc1 + methane (C) → C#CCCc1ccc(F)cc1 + ethylamine (CCN) | exchange of groups with methane | 20 | 8 |